## Calculated bond strengths of OCCC=CC1CC1c1ccc(C(F)(F)F)cc1 (isolated molecules, 298.15 K, machine-learned potential, ±0.7 kcal/mol)

bond: radicals formed | bond dissociation enthalpy (kcal/mol)
C-F: OCCC=CC1CC1c1ccc([C](F)F)cc1 + fluorine atom, [F] | 119.9
C-H: OCCC=CC1CC1c1c[c]c(C(F)(F)F)cc1 + hydrogen atom, [H] | 114.4
C-H: OCCC=CC1CC1c1[c]cc(C(F)(F)F)cc1 + hydrogen atom, [H] | 113.2
C-C: OCCC=CC1[CH]C1 + FC(F)(F)c1cc[c]cc1 | 113.0
C-C: [CH]=CCCO + FC(F)(F)c1ccc(C2[CH]C2)cc1 | 111.0
C-C: OCCC=CC1CC1c1cc[c]cc1 + F[C](F)F | 110.8
C-H: OCCC=CC1[CH]C1c1ccc(C(F)(F)F)cc1 + hydrogen atom, [H] | 108.0
C-H: OCC[C]=CC1CC1c1ccc(C(F)(F)F)cc1 + hydrogen atom, [H] | 107.8
C-H: OCCC=[C]C1CC1c1ccc(C(F)(F)F)cc1 + hydrogen atom, [H] | 107.6
O-H: [O]CCC=CC1CC1c1ccc(C(F)(F)F)cc1 + hydrogen atom, [H] | 106.6
C-C: [CH2]CO + [CH]=CC1CC1c1ccc(C(F)(F)F)cc1 | 103.8
C-H: OCCC=CC1C[C]1c1ccc(C(F)(F)F)cc1 + hydrogen atom, [H] | 97.2
C-H: O[CH]CC=CC1CC1c1ccc(C(F)(F)F)cc1 + hydrogen atom, [H] | 95.3
C-O: hydroxyl radical, [OH] + [CH2]CC=CC1CC1c1ccc(C(F)(F)F)cc1 | 95.2
C-H: OCCC=C[C]1CC1c1ccc(C(F)(F)F)cc1 + hydrogen atom, [H] | 95.1
C-H: OC[CH]C=CC1CC1c1ccc(C(F)(F)F)cc1 + hydrogen atom, [H] | 86.0
C-C: [CH2]O + [CH2]C=CC1CC1c1ccc(C(F)(F)F)cc1 | 71.7